## Computed bonds broken and formed (isolated molecules, 298.15 K, bond dissociation enthalpies in kcal/mol, from a machine-learned potential, ±0.5 kcal/mol)

CN=NCC(=O)OC + CCl (chloromethane) → CN=NC + COC(=O)CCl
Broken: N-C in CN=NCC(=O)OC 47.2, C-Cl in CCl (chloromethane) 83.6
Formed: N-C in CN=NC 53.5, C-Cl in COC(=O)CCl 76.2
ΔH = 130.8 - 129.7 = 1.1 kcal/mol